## Computed bond dissociation enthalpy by substituent (gas phase, 298.15 K, from a machine-learned potential, ±2 kJ/mol)

substituent: molecule, product, bond dissociation enthalpy (kJ/mol)
- methylsulfonyl: C=CCCCCS(C)(=O)=O, [CH2]CCC=C + [CH2]S(C)(=O)=O, 389.5
- bromo: C=CCCCCBr, [CH2]CCC=C + [CH2]Br, 377.4
- phenyl: C=CCCCCc1ccccc1, [CH2]CCC=C + [CH2]c1ccccc1, 323.8
- acetamido: C=CCCCCNC(C)=O, [CH2]CCC=C + [CH2]NC(C)=O, 348.4
- amino: C=CCCCCN, [CH2]CCC=C + [CH2]N, 342.4
- fluoro: C=CCCCCF, [CH2]CCC=C + [CH2]F, 384.9
- isopropyl: C=CCCCCC(C)C, [CH2]CCC=C + [CH2]C(C)C, 371.3
- hydroxy: C=CCCCCO, [CH2]CCC=C + [CH2]O, 361.3
- mercapto: C=CCCCCS, [CH2]CCC=C + [CH2]S, 348.0
- formyl: C=CCCCCC=O, [CH2]CCC=C + [CH2]C=O, 346.3
- methoxy: C=CCCCCOC, [CH2]CCC=C + [CH2]OC, 362.6
- methoxycarbonyl: C=CCCCCC(=O)OC, [CH2]CCC=C + [CH2]C(=O)OC, 360.1
- ethyl: C=CCCCCCC, [CH2]CCC=C + [CH2]CC, 372.0
- tert-butyl: C=CCCCCC(C)(C)C, [CH2]CCC=C + [CH2]C(C)(C)C, 371.6
- chloro: C=CCCCCCl, [CH2]CCC=C + [CH2]Cl, 371.7
- ethynyl: C#CCCCCC=C, C#C[CH2] + [CH2]CCC=C, 329.6
- methylthio: C=CCCCCSC, [CH2]CCC=C + [CH2]SC, 341.8
- vinyl: C=CCCCCC=C, [CH2]C=C + [CH2]CCC=C, 311.9
- trifluoromethyl: C=CCCCCC(F)(F)F, [CH2]CCC=C + [CH2]C(F)(F)F, 389.8
- acetyl: C=CCCCCC(C)=O, [CH2]CCC=C + [CH2]C(C)=O, 352.0
- H: C=CCCCC, [CH2]CCC=C + [CH3], 374.4
- dimethylamino: C=CCCCCN(C)C, [CH2]CCC=C + [CH2]N(C)C, 339.2
- cyclopropyl: C=CCCCCC1CC1, [CH2]CCC=C + [CH2]C1CC1, 361.2
- aminomethyl: C=CCCCCCN, [CH2]CCC=C + [CH2]CN, 372.4
- acetoxy: C=CCCCCOC(C)=O, [CH2]CCC=C + [CH2]OC(C)=O, 375.0
- hydroxymethyl: C=CCCCCCO, [CH2]CCC=C + [CH2]CO, 373.0
- cyano: C=CCCCCC#N, [CH2]CCC=C + [CH2]C#N, 350.7
- methyl: C=CCCCCC, [CH2]CCC=C + [CH2]C, 370.5
- carboxy: C=CCCCCC(=O)O, [CH2]CCC=C + [CH2]C(=O)O, 360.9
- benzyl: C=CCCCCCc1ccccc1, [CH2]CCC=C + [CH2]Cc1ccccc1, 375.1
- nitro: C=CCCCC[N+](=O)[O-], [CH2]CCC=C + [CH2][N+](=O)[O-], 382.5
- carbamoyl: C=CCCCCC(N)=O, [CH2]CCC=C + [CH2]C(N)=O, 362.0